Bond strengths, computed (gas phase, 298.15 K, ±2 kJ/mol)

**CC(=O)Oc1coc(O)n1**

bond	radicals formed	bond dissociation enthalpy (kJ/mol)
C-H	CC(=O)Oc1[c]oc(O)n1 + [H]	517
C-O	CC(=O)Oc1co[c]n1 + [OH]	512
C-O	CC([O])=O + Oc1n[c]co1	446
C-H	[CH2]C(=O)Oc1coc(O)n1 + [H]	411
C-C	[CH3] + O=[C]Oc1coc(O)n1	404
O-H	CC(=O)Oc1coc([O])n1 + [H]	318
C-O	C[C]=O + [O]c1coc(O)n1	284

**O=C1NCC1c1ccc(Cl)cc1**

bond	radicals formed	bond dissociation enthalpy (kJ/mol)
C-H	O=C1NCC1c1c[c]c(Cl)cc1 + [H]	479
C-H	O=C1NCC1c1[c]cc(Cl)cc1 + [H]	470
N-H	O=C1[N]CC1c1ccc(Cl)cc1 + [H]	454
C-C	O=C1[CH]CN1 + Clc1cc[c]cc1	435
C-H	O=C1N[CH]C1c1ccc(Cl)cc1 + [H]	410
C-Cl	O=C1NCC1c1cc[c]cc1 + [Cl]	406
C-H	O=C1NC[C]1c1ccc(Cl)cc1 + [H]	360

**CC(C)c1ccnc(N(C)C)n1**

bond	radicals formed	bond dissociation enthalpy (kJ/mol)
C-H	CC(C)c1[c]cnc(N(C)C)n1 + [H]	483
C-H	CC(C)c1c[c]nc(N(C)C)n1 + [H]	442
C-N	CC(C)c1ccn[c]n1 + C[N]C	428
C-H	[CH2]C(C)c1ccnc(N(C)C)n1 + [H]	428
C-C	C[CH]C + CN(C)c1n[c]ccn1	406
C-H	[CH2]N(C)c1nccc(C(C)C)n1 + [H]	381
C-H	C[C](C)c1ccnc(N(C)C)n1 + [H]	366
C-N	C[N]c1nccc(C(C)C)n1 + [CH3]	347
C-C	[CH3] + C[CH]c1ccnc(N(C)C)n1	327

**CC(=O)c1ccc(CC#N)cc1**

bond	radicals formed	bond dissociation enthalpy (kJ/mol)
C-H	CC(=O)c1[c]cc(CC#N)cc1 + [H]	473
C-H	CC(=O)c1c[c]c(CC#N)cc1 + [H]	472
C-C	[CH2]c1ccc(C(C)=O)cc1 + [C]#N	445
C-C	C[C]=O + N#CCc1cc[c]cc1	411
C-H	[CH2]C(=O)c1ccc(CC#N)cc1 + [H]	404
C-C	CC(=O)c1cc[c]cc1 + [CH2]C#N	399
C-C	[CH3] + N#CCc1ccc([C]=O)cc1	357
C-H	CC(=O)c1ccc([CH]C#N)cc1 + [H]	344

**CCc1cccc(S(=O)(=O)NCC(=O)OC)c1**

bond	radicals formed	bond dissociation enthalpy (kJ/mol)
C-H	CCc1cc[c]c(S(=O)(=O)NCC(=O)OC)c1 + [H]	481
C-H	CCc1[c]c(S(=O)(=O)NCC(=O)OC)ccc1 + [H]	479
C-H	CCc1c[c]cc(S(=O)(=O)NCC(=O)OC)c1 + [H]	473
C-H	CCc1[c]ccc(S(=O)(=O)NCC(=O)OC)c1 + [H]	472
N-H	CCc1cccc(S(=O)(=O)[N]CC(=O)OC)c1 + [H]	442
C-C	[CH2]C + COC(=O)CNS(=O)(=O)c1c[c]ccc1	434
C-O	CCc1cccc(S(=O)(=O)NC[C]=O)c1 + C[O]	427
C-H	[CH2]Cc1cccc(S(=O)(=O)NCC(=O)OC)c1 + [H]	425
C-H	[CH2]OC(=O)CNS(=O)(=O)c1cccc(CC)c1 + [H]	420
C-O	CCc1cccc(S(=O)(=O)NCC([O])=O)c1 + [CH3]	379
C-C	[CH2]NS(=O)(=O)c1cccc(CC)c1 + CO[C]=O	376
C-H	C[CH]c1cccc(S(=O)(=O)NCC(=O)OC)c1 + [H]	369
C-S	CCc1c[c]ccc1 + COC(=O)CN[S](=O)=O	363
C-H	CCc1cccc(S(=O)(=O)N[CH]C(=O)OC)c1 + [H]	363
C-N	CCc1cccc(S([NH])(=O)=O)c1 + [CH2]C(=O)OC	362
C-C	[CH3] + [CH2]c1cccc(S(=O)(=O)NCC(=O)OC)c1	329
N-S	CCc1cccc([S](=O)=O)c1 + COC(=O)C[NH]	315

**BrC=CC=CC1CC1**

bond	radicals formed	bond dissociation enthalpy (kJ/mol)
C-C	[CH]=CBr + [CH]=CC1CC1	484
C-C	[CH]=CC=CBr + [CH]1CC1	466
C-H	Br[C]=CC=CC1CC1 + [H]	458
C-H	BrC=CC=CC1[CH]C1 + [H]	453
C-H	BrC=CC=[C]C1CC1 + [H]	449
C-H	BrC=C[C]=CC1CC1 + [H]	425
C-H	BrC=[C]C=CC1CC1 + [H]	415
C-H	BrC=CC=C[C]1CC1 + [H]	371
C-Br	[Br] + [CH]=CC=CC1CC1	344

**C=Cc1nc2ccc(CO)cc2[nH]1**

bond	radicals formed	bond dissociation enthalpy (kJ/mol)
C-C	[CH]=C + OCc1ccc2n[c][nH]c2c1	510
C-H	C=Cc1nc2[c]cc(CO)cc2[nH]1 + [H]	480
C-H	C=Cc1nc2ccc(CO)[c]c2[nH]1 + [H]	477
C-H	C=Cc1nc2c[c]c(CO)cc2[nH]1 + [H]	473
C-H	[CH]=Cc1nc2ccc(CO)cc2[nH]1 + [H]	463
C-H	C=[C]c1nc2ccc(CO)cc2[nH]1 + [H]	447
O-H	C=Cc1nc2ccc(C[O])cc2[nH]1 + [H]	437
C-C	C=Cc1nc2cc[c]cc2[nH]1 + [CH2]O	416
N-H	C=CC1=Nc2ccc(CO)cc2[N]1 + [H]	401
C-H	C=Cc1nc2ccc([CH]O)cc2[nH]1 + [H]	344
C-O	[CH2]c1ccc2nc(C=C)[nH]c2c1 + [OH]	337

**FC(F)(F)c1nccc(Cc2ccccc2)n1**

bond	radicals formed	bond dissociation enthalpy (kJ/mol)
C-F	[F] + F[C](F)c1nccc(Cc2ccccc2)n1	494
C-H	FC(F)(F)c1nc[c]c(Cc2ccccc2)n1 + [H]	480
C-H	FC(F)(F)c1nccc(Cc2cc[c]cc2)n1 + [H]	473
C-H	FC(F)(F)c1nccc(Cc2c[c]ccc2)n1 + [H]	472
C-H	FC(F)(F)c1nccc(Cc2[c]cccc2)n1 + [H]	471
C-H	FC(F)(F)c1n[c]cc(Cc2ccccc2)n1 + [H]	452
C-C	F[C](F)F + [c]1nccc(Cc2ccccc2)n1	433
C-C	[CH2]c1ccnc(C(F)(F)F)n1 + [c]1ccccc1	390
C-C	FC(F)(F)c1n[c]ccn1 + [CH2]c1ccccc1	373
C-H	FC(F)(F)c1nccc([CH]c2ccccc2)n1 + [H]	342